# Tautomers (computed, isolated molecules, 298.15 K, ±0.4 kcal/mol)

{"tautomer_a": "ON=Cc1cc(Br)[nH]n1", "tautomer_b": "O=NC=C1CC(Br)=NN1", "delta_h_a_to_b_kcal_per_mol": 29.0, "delta_g_a_to_b_kcal_per_mol": 29.4}
{"tautomer_a": "ON=Cc1cc(Br)[nH]n1", "tautomer_b": "O=NCc1cc(Br)[nH]n1", "delta_h_a_to_b_kcal_per_mol": 18.2, "delta_g_a_to_b_kcal_per_mol": 17.6}
{"tautomer_a": "ON=Cc1cc(Br)[nH]n1", "tautomer_b": "O=NCc1cc(Br)n[nH]1", "delta_h_a_to_b_kcal_per_mol": 18.5, "delta_g_a_to_b_kcal_per_mol": 18.0}
{"tautomer_a": "ON=Cc1cc(Br)[nH]n1", "tautomer_b": "ON=Cc1cc(Br)n[nH]1", "delta_h_a_to_b_kcal_per_mol": -2.0, "delta_g_a_to_b_kcal_per_mol": -1.5}
{"tautomer_a": "N#Cc1cccc(C(=O)NCC(=O)O)c1", "tautomer_b": "N#Cc1cccc(C(=O)NC=C(O)O)c1", "delta_h_a_to_b_kcal_per_mol": 20.2, "delta_g_a_to_b_kcal_per_mol": 21.2}
{"tautomer_a": "N#Cc1cccc(C(=O)NCC(=O)O)c1", "tautomer_b": "N#Cc1cccc(C(O)=NCC(=O)O)c1", "delta_h_a_to_b_kcal_per_mol": 12.3, "delta_g_a_to_b_kcal_per_mol": 13.4}
{"tautomer_a": "N#Cc1cccc(C(=O)NCC(=O)O)c1", "tautomer_b": "N#Cc1cccc(C(O)=NC=C(O)O)c1", "delta_h_a_to_b_kcal_per_mol": 30.3, "delta_g_a_to_b_kcal_per_mol": 30.6}